Bond lengths and angles (computed, gas phase, atoms numbered as in the SMILES, hydrogens last)

COc1cc(OC(C)=O)nc(-c2ccccc2)c1:

bond: length (Å)
C1-O2: 1.419
O2-C3: 1.347
C3:C4: 1.387
C4:C5: 1.391
C5-O6: 1.388
O6-C7: 1.362
C7-C8: 1.497
C7=O9: 1.199
C5:N10: 1.309
N10:C11: 1.350
C11-C12: 1.480
C12:C13: 1.396
C13:C14: 1.389
C14:C15: 1.390
C15:C16: 1.391
C16:C17: 1.389
C11:C18: 1.385
C18:C3: 1.396
C17:C12: 1.396

angle: value (degrees)
C1-O2-C3: 116.8
O2-C3-C4: 124.4
O2-C3-C18: 116.4
C4-C3-C18: 119.2
C3-C4-C5: 116.2
C4-C5-O6: 119.6
C4-C5-N10: 126.3
O6-C5-N10: 114.0
C5-O6-C7: 118.6
O6-C7-C8: 109.8
O6-C7-O9: 124.1
C8-C7-O9: 126.2
C5-N10-C11: 117.0
N10-C11-C12: 116.2

COC(=O)[C@H]1C[C@]1(C(F)(F)Cl)C(F)(F)C(F)(F)Cl:

bond: length (Å)
C1-O2: 1.434
O2-C3: 1.338
C3=O4: 1.202
C3-C5: 1.495
C5-C6: 1.491
C6-C7: 1.509
C7-C8: 1.526
C8-F9: 1.335
C8-F10: 1.339
C8-Cl11: 1.773
C7-C12: 1.523
C12-F13: 1.347
C12-F14: 1.354
C12-C15: 1.551
C15-F16: 1.333
C15-F17: 1.330
C15-Cl18: 1.754
C7-C5: 1.518

angle: value (degrees)
C1-O2-C3: 114.2
O2-C3-O4: 124.5
O2-C3-C5: 110.0
O4-C3-C5: 125.5
C3-C5-C6: 119.5
C3-C5-C7: 120.6
C6-C5-C7: 60.2
C5-C6-C7: 60.8
C6-C7-C8: 117.6
C6-C7-C12: 114.3
C6-C7-C5: 59.0
C8-C7-C12: 117.2
C8-C7-C5: 120.6
C12-C7-C5: 115.2